Isomers, calculated (gas phase, 298.15 K):

**C11H16F3NOS2 (±0.3 kcal/mol)**

isomer: ΔH relative to the lowest isomer listed (kcal/mol)
- CS[C@]12NC[C@H](C=O)[C@H]1CCC[C@@H](C(F)(F)F)S2: 0.0
- CS[C@]12NC[C@H](C=O)[C@H]1CCC[C@H](C(F)(F)F)S2: 0.7
- CS[C@]12NC[C@H](C=O)[C@@H]1CCC[C@H](C(F)(F)F)S2: 4.6
- CS[C@]12NC[C@H](C=O)[C@@H]1CCC[C@@H](C(F)(F)F)S2: 5.4

**C10H12FN (±0.2 kcal/mol)**

- C/N=C(/CCF)c1ccccc1: 0.0
- C/N=C(\CCF)c1ccccc1: 0.5

**C9H12N2O2 (±0.2 kcal/mol)**

- CN(C)CC(=O)/N=C/c1ccco1: 0.0
- CN(C)CC(=O)/N=C\c1ccco1: 1.2

**C11H13NO (±0.6 kcal/mol)**

- CC(=O)Nc1ccc2c(c1)CCC2: 0.0
- CC(=O)[C@H]1CCCc2ncccc21: 11.7
- c1cc2c(cn1)[C@H]1OCC[C@H]1CC2: 21.1
- C/C=C/c1cc(N)ccc1C(C)=O: 21.7

**C13H12N2O3 (±0.3 kcal/mol)**

- CC(=O)CCC(=O)O/N=C/c1ccc(C#N)cc1: 0.0
- CC(=O)CCC(=O)O/N=C\c1ccc(C#N)cc1: 2.2

**C4H6F2N2O2 (±0.2 kcal/mol)**

- NC(=O)[C@]1(C(F)F)O[C@@H]1N: 0.0
- NC(=O)[C@]1(C(F)F)O[C@H]1N: 0.7